## Tautomers, computed (gas phase, 298.15 K, ±0.9 kcal/mol)

tautomer A                                 tautomer B                                    ΔH (A to B) (kcal/mol)  ΔG (A to B) (kcal/mol)
CN(C)C(=Nc1ccc(O)cc1)c1ccc(S(N)(=O)=O)cc1  CN(C)C(=NC1=CCC(=O)C=C1)c1ccc(S(N)(=O)=O)cc1  16.7                    16.2